Isomers (computed, isolated molecules, 298.15 K)

**C13H13NO2 (±1.1 kJ/mol)**

isomer: relative enthalpy (kJ/mol)
C#CC[C@H]1CC[C@@H]1c1ccc([N+](=O)[O-])cc1: 0
C#CC[C@H]1CC[C@H]1c1ccc([N+](=O)[O-])cc1: 7

**C5H12OS (±1.4 kJ/mol)**

CC(C)(C)[C@H](O)S: 0
CSCC[C@H](C)O: 17
CC(C)CSCO: 25
OCCCCCS: 35
CC[C@H](C)[S@](C)=O: 72

**C7H10O3 (±0.8 kJ/mol)**

C=C(C)/C=C/C(=O)OCO: 0
C=C(C)/C=C\C(=O)OCO: 28

**C8H13BO2 (±0.9 kJ/mol)**

CC[C@@H]1C=C[C@H](B(O)O)C=C1: 0
CC[C@@H]1C=C[C@@H](B(O)O)C=C1: 1

**C4H9O2P (±0.7 kJ/mol)**

OC[P@H]C[C@H]1CO1: 0
OC[P@H]C[C@@H]1CO1: 3

**C5H9N4O3P (±2 kJ/mol)**

CP(C)ONc1c[nH]c([N+](=O)[O-])n1: 0
C[P@](COC[N+](=O)[O-])n1ccnn1: 11
CP(C)[C@H](C[N+](=O)[O-])c1nnon1: 104

**C15H24N2O3 (±1.3 kJ/mol)**

NC(=O)[C@H]1C[C@H]2CC[C@@H]3COCCC[C@]3(/C=N/O)[C@H]2C1: 0
NC(=O)[C@H]1C[C@H]2CC[C@H]3COCCC[C@@]3(/C=N/O)[C@@H]2C1: 4
NC(=O)[C@H]1C[C@@H]2CC[C@H]3COCCC[C@]3(/C=N/O)[C@@H]2C1: 6
NC(=O)[C@H]1C[C@H]2CC[C@H]3COCCC[C@]3(/C=N\O)[C@H]2C1: 26

**C4H8ClNS (±1.4 kJ/mol)**

C/N=C(\CCl)SC: 0
SN1CC[C@H](Cl)C1: 1
NCCC(=S)CCl: 2